Reaction energies, computed (isolated molecules, 298.15 K, machine-learned potential, ±0.7 kcal/mol):

reaction: type | heat of reaction (kcal/mol)
CNC(=O)C(N)Cl + hydrogen bromide (Br) ⇌ CNC(=O)C(N)Br + hydrogen chloride (Cl): reverse of the exchange of bromine for chlorine | -2.8
CC(N)Br + CNC=O ⇌ CNC(=O)C(N)Br + methane (C): reverse of the exchange of groups with methane | -6.1
CC(C)C(O)C(C)O + fluoromethane (CF) ⇌ CC(C)C(O)C(O)CF + methane (C): reverse of the exchange of groups with methane | -5.3
CC(C)C(O)C(O)C(F)Cl + hydrogen chloride (Cl) ⇌ CC(C)C(O)C(O)CF + chlorine (ClCl): reverse of the chlorination of a saturated carbon | 28.9
CN(C)N1C(=O)NC(=O)C(Cl)C1=O + hydrogen chloride (Cl) ⇌ CN(C)N1C(=O)CC(=O)NC1=O + chlorine (ClCl): reverse of the chlorination of a saturated carbon | 21.3
CN(CCl)N1C(=O)CC(=O)NC1=O + hydrogen chloride (Cl) ⇌ CN(C)N1C(=O)CC(=O)NC1=O + chlorine (ClCl): reverse of the chlorination of a saturated carbon | 29.6
OC(S)Cc1ccc(Cl)cc1 + hydrogen chloride (Cl) ⇌ SC(Cl)Cc1ccc(Cl)cc1 + water (O): reverse of the exchange of chlorine for hydroxyl | -1.1
SC(Cl)Cc1ccc(Cl)c(Cl)c1 + hydrogen chloride (Cl) ⇌ SC(Cl)Cc1ccc(Cl)cc1 + chlorine (ClCl): reverse of the chlorination of the aromatic ring | 27.2
NCC1OCCC1Cl + hydrogen chloride (Cl) ⇌ NCC1CCCO1 + chlorine (ClCl): reverse of the chlorination of a saturated carbon | 31.0
CC1CCCO1 + methylamine (CN) ⇌ NCC1CCCO1 + methane (C): reverse of the exchange of groups with methane | -5.5
O=C(CC(Cl)c1ccc(C(F)(F)F)cc1)OCCO ⇌ O=C(C=Cc1ccc(C(F)(F)F)cc1)OCCO + hydrogen chloride (Cl): reverse of the addition of hydrogen chloride to the C=C bond | 10.5
O=C(CC(O)c1ccc(C(F)(F)F)cc1)OCCO ⇌ O=C(C=Cc1ccc(C(F)(F)F)cc1)OCCO + water (O): reverse of the addition of water to the C=C bond | 7.1